Bond lengths and angles, computed (isolated molecules, atoms numbered as in the SMILES, hydrogens last):

O=C(CS)C(=O)Cc1ccc(F)cc1

| bond | length (Å) |
| --- | --- |
| O1=C2 | 1.209 |
| C2-C3 | 1.502 |
| C3-S4 | 1.818 |
| C2-C5 | 1.538 |
| C5=O6 | 1.210 |
| C5-C7 | 1.506 |
| C7-C8 | 1.512 |
| C8:C9 | 1.395 |
| C9:C10 | 1.389 |
| C10:C11 | 1.383 |
| C11-F12 | 1.342 |
| C11:C13 | 1.382 |
| C13:C14 | 1.390 |
| C14:C8 | 1.393 |
| C3-H15 | 1.086 |
| C3-H16 | 1.086 |
| S4-H17 | 1.337 |
| C7-H18 | 1.088 |
| C7-H19 | 1.087 |
| C9-H20 | 1.082 |
| C10-H21 | 1.080 |
| C13-H22 | 1.079 |
| C14-H23 | 1.081 |

| angle | value (degrees) |
| --- | --- |
| O1-C2-C3 | 124.1 |
| O1-C2-C5 | 119.9 |
| C3-C2-C5 | 116.0 |
| C2-C3-S4 | 108.3 |
| C2-C5-O6 | 119.2 |
| C2-C5-C7 | 116.5 |
| O6-C5-C7 | 124.3 |
| C5-C7-C8 | 107.6 |
| C7-C8-C9 | 119.8 |
| C7-C8-C14 | 121.0 |
| C9-C8-C14 | 119.1 |
| C8-C9-C10 | 120.9 |
| C9-C10-C11 | 118.4 |
| C10-C11-F12 | 118.8 |

O=C(C[SiH3])C(=O)CCl

| bond | length (Å) |
| --- | --- |
| O1=C2 | 1.211 |
| C2-C3 | 1.485 |
| C3-Si4 | 1.891 |
| C2-C5 | 1.539 |
| C5=O6 | 1.207 |
| C5-C7 | 1.508 |
| C7-Cl8 | 1.784 |
| C3-H9 | 1.090 |
| C3-H10 | 1.088 |
| Si4-H11 | 1.473 |
| Si4-H12 | 1.473 |
| Si4-H13 | 1.473 |
| C7-H14 | 1.085 |
| C7-H15 | 1.083 |

| angle | value (degrees) |
| --- | --- |
| O1-C2-C3 | 125.4 |
| O1-C2-C5 | 118.1 |
| C3-C2-C5 | 116.6 |
| C2-C3-Si4 | 111.1 |
| C2-C5-O6 | 121.0 |
| C2-C5-C7 | 115.8 |
| O6-C5-C7 | 123.2 |
| C5-C7-Cl8 | 106.6 |

O=C(Cc1ccc(Cl)cc1)C(=O)CC(F)(F)F

| bond | length (Å) |
| --- | --- |
| O1=C2 | 1.208 |
| C2-C3 | 1.506 |
| C3-C4 | 1.511 |
| C4:C5 | 1.393 |
| C5:C6 | 1.390 |
| C6:C7 | 1.388 |
| C7-Cl8 | 1.730 |
| C7:C9 | 1.389 |
| C9:C10 | 1.388 |
| C2-C11 | 1.537 |
| C11=O12 | 1.207 |
| C11-C13 | 1.513 |
| C13-C14 | 1.510 |
| C14-F15 | 1.334 |
| C14-F16 | 1.335 |
| C14-F17 | 1.338 |
| C10:C4 | 1.394 |
| C3-H18 | 1.089 |
| C3-H19 | 1.087 |
| C5-H20 | 1.081 |
| C6-H21 | 1.080 |
| C9-H22 | 1.080 |
| C10-H23 | 1.082 |
| C13-H24 | 1.087 |
| C13-H25 | 1.086 |

| angle | value (degrees) |
| --- | --- |
| O1-C2-C3 | 124.9 |
| O1-C2-C11 | 118.9 |
| C3-C2-C11 | 116.2 |
| C2-C3-C4 | 108.1 |
| C3-C4-C5 | 121.1 |
| C3-C4-C10 | 119.8 |
| C5-C4-C10 | 119.1 |
| C4-C5-C6 | 120.7 |
| C5-C6-C7 | 119.1 |
| C6-C7-Cl8 | 119.5 |
| C6-C7-C9 | 121.1 |
| Cl8-C7-C9 | 119.4 |
| C7-C9-C10 | 119.1 |
| C9-C10-C4 | 120.8 |

O=C(Cc1ccc(Cl)cc1)C(=O)Cc1cccs1

| bond | length (Å) |
| --- | --- |
| O1=C2 | 1.209 |
| C2-C3 | 1.508 |
| C3-C4 | 1.510 |
| C4:C5 | 1.395 |
| C5:C6 | 1.388 |
| C6:C7 | 1.388 |
| C7-Cl8 | 1.732 |
| C7:C9 | 1.387 |
| C9:C10 | 1.390 |
| C2-C11 | 1.537 |
| C11=O12 | 1.209 |
| C11-C13 | 1.511 |
| C13-C14 | 1.501 |
| C14:C15 | 1.368 |
| C15:C16 | 1.421 |
| C16:C17 | 1.366 |
| C17:S18 | 1.710 |
| C10:C4 | 1.393 |
| S18:C14 | 1.721 |
| C3-H19 | 1.088 |
| C3-H20 | 1.089 |
| C5-H21 | 1.083 |
| C6-H22 | 1.080 |
| C9-H23 | 1.080 |
| C10-H24 | 1.082 |
| C13-H25 | 1.090 |
| C13-H26 | 1.088 |
| C15-H27 | 1.080 |
| C16-H28 | 1.079 |
| C17-H29 | 1.077 |

| angle | value (degrees) |
| --- | --- |
| O1-C2-C3 | 124.7 |
| O1-C2-C11 | 119.4 |
| C3-C2-C11 | 115.9 |
| C2-C3-C4 | 108.1 |
| C3-C4-C5 | 119.6 |
| C3-C4-C10 | 121.3 |
| C5-C4-C10 | 119.0 |
| C4-C5-C6 | 120.9 |
| C5-C6-C7 | 119.0 |
| C6-C7-Cl8 | 119.2 |
| C6-C7-C9 | 121.2 |
| Cl8-C7-C9 | 119.5 |
| C7-C9-C10 | 119.1 |
| C9-C10-C4 | 120.8 |